Conformers (calculated, isolated molecules, atoms numbered as in the SMILES, hydrogens last, from a machine-learned potential, ±0.004 eV)

**COC(=O)/C=C/COO**

| conformer | shape | ΔE (eV) |
| --- | --- | --- |
| 1 | C1-O2-C3-O4 0°; O2-C3-C5-C6 -180°; C5-C6-C7-O8 0°; C6-C7-O8-O9 -72°; C7-O8-O9-H17 -121° | 0.000 |
| 2 | C1-O2-C3-O4 0°; O2-C3-C5-C6 -179°; C5-C6-C7-O8 122°; C6-C7-O8-O9 -71°; C7-O8-O9-H17 105° | 0.001 |
| 3 | C1-O2-C3-O4 0°; O2-C3-C5-C6 -180°; C5-C6-C7-O8 1°; C6-C7-O8-O9 -177°; C7-O8-O9-H17 -118° | 0.017 |
| 4 | C1-O2-C3-O4 -1°; O2-C3-C5-C6 -1°; C5-C6-C7-O8 -121°; C6-C7-O8-O9 72°; C7-O8-O9-H17 -104° | 0.029 |
| 5 | C1-O2-C3-O4 0°; O2-C3-C5-C6 180°; C5-C6-C7-O8 120°; C6-C7-O8-O9 72°; C7-O8-O9-H17 -118° | 0.030 |

**CC(C)(COC(=O)c1ccccc1)c1ccccc1/C=N/O**

| conformer | shape | ΔE (eV) |
| --- | --- | --- |
| 1 | C1-C2-C4-O5 52°; C2-C4-O5-C6 -99°; C4-O5-C6-O7 -2°; O5-C6-C8-C9 179°; C1-C2-C14-C15 -125° | 0.000 |
| 2 | C1-C2-C4-O5 63°; C2-C4-O5-C6 97°; C4-O5-C6-O7 0°; O5-C6-C8-C9 179°; C1-C2-C14-C15 -4° | 0.017 |
| 3 | C1-C2-C4-O5 175°; C2-C4-O5-C6 177°; C4-O5-C6-O7 -3°; O5-C6-C8-C9 -7°; C1-C2-C14-C15 111° | 0.017 |
| 4 | C1-C2-C4-O5 66°; C2-C4-O5-C6 178°; C4-O5-C6-O7 2°; O5-C6-C8-C9 -176°; C1-C2-C14-C15 -8° | 0.025 |
| 5 | C1-C2-C4-O5 -125°; C2-C4-O5-C6 89°; C4-O5-C6-O7 -1°; O5-C6-C8-C9 -177°; C1-C2-C14-C15 8° | 0.065 |

**CC(C)(COC(=O)c1ccccc1)c1ccccc1/C=N\O**

| conformer | shape | ΔE (eV) |
| --- | --- | --- |
| 1 | C1-C2-C4-O5 71°; C2-C4-O5-C6 166°; C4-O5-C6-O7 11°; O5-C6-C8-C9 -166°; C1-C2-C14-C15 -2° | 0.000 |
| 2 | C1-C2-C4-O5 63°; C2-C4-O5-C6 110°; C4-O5-C6-O7 6°; O5-C6-C8-C9 179°; C1-C2-C14-C15 -2° | 0.002 |
| 3 | C1-C2-C4-O5 63°; C2-C4-O5-C6 109°; C4-O5-C6-O7 8°; O5-C6-C8-C9 -180°; C1-C2-C14-C15 -3° | 0.002 |
| 4 | C1-C2-C4-O5 164°; C2-C4-O5-C6 106°; C4-O5-C6-O7 6°; O5-C6-C8-C9 -172°; C1-C2-C14-C15 109° | 0.065 |

**Nc1ccc([C@@H](O)/C=C\C(=O)CCl)cc1**

| conformer | shape | ΔE (eV) |
| --- | --- | --- |
| 1 | H16-N1-C2-C3 -27°; C4-C5-C6-O7 160°; C5-C6-O7-H21 -167°; C5-C6-C8-C9 160°; C8-C9-C10-O11 22°; hydrogen bond O7-H···O11 2.07 Å | 0.000 |
| 2 | H16-N1-C2-C3 -27°; C4-C5-C6-O7 159°; C5-C6-O7-H21 -167°; C5-C6-C8-C9 162°; C8-C9-C10-O11 19°; hydrogen bond O7-H···O11 2.04 Å | 0.000 |
| 3 | H16-N1-C2-C3 -26°; C4-C5-C6-O7 138°; C5-C6-O7-H21 -53°; C5-C6-C8-C9 95°; C8-C9-C10-O11 -12° | 0.004 |
| 4 | H16-N1-C2-C3 -157°; C4-C5-C6-O7 -35°; C5-C6-O7-H21 -167°; C5-C6-C8-C9 163°; C8-C9-C10-O11 19°; hydrogen bond O7-H···O11 2.05 Å | 0.022 |
| 5 | H16-N1-C2-C3 27°; C4-C5-C6-O7 -33°; C5-C6-O7-H21 -177°; C5-C6-C8-C9 107°; C8-C9-C10-O11 -17° | 0.034 |

**CNc1ccc(CC[C@@H](OC)c2cnc3ncccc3n2)cc1**

| conformer | shape | ΔE (eV) |
| --- | --- | --- |
| 1 | C1-N2-C3-C4 -18°; C5-C6-C7-C8 -102°; C6-C7-C8-C9 57°; C7-C8-C9-O10 58°; C8-C9-O10-C11 -166° | 0.000 |
| 2 | C1-N2-C3-C4 169°; C5-C6-C7-C8 128°; C6-C7-C8-C9 -66°; C7-C8-C9-O10 -54°; C8-C9-O10-C11 -165° | 0.033 |
| 3 | C1-N2-C3-C4 -13°; C5-C6-C7-C8 129°; C6-C7-C8-C9 -67°; C7-C8-C9-O10 -55°; C8-C9-O10-C11 -164° | 0.037 |
| 4 | C1-N2-C3-C4 -18°; C5-C6-C7-C8 91°; C6-C7-C8-C9 177°; C7-C8-C9-O10 -60°; C8-C9-O10-C11 -163° | 0.065 |
| 5 | C1-N2-C3-C4 -19°; C5-C6-C7-C8 75°; C6-C7-C8-C9 57°; C7-C8-C9-O10 60°; C8-C9-O10-C11 -171° | 0.086 |

**Cl[C@H]1CC[C@@H](Cl)CC1**

| conformer | shape | ΔE (eV) |
| --- | --- | --- |
| 1 | Cl1 on C2 axial; Cl6 on C5 equatorial | 0.000 |
| 2 | differs in other angles | 0.298 |